## Bond strengths of CCCNS(=O)(=O)CCO (computed, gas phase, 298.15 K, from a machine-learned potential, ±0.5 kcal/mol)

{"bond": "C-C", "radicals_formed": "methyl radical ([CH3]) + [CH2]CNS(=O)(=O)CCO", "bond_dissociation_enthalpy_kcal_per_mol": 90.2}
{"bond": "C-C", "radicals_formed": "ethyl radical ([CH2]C) + [CH2]NS(=O)(=O)CCO", "bond_dissociation_enthalpy_kcal_per_mol": 85.1}
{"bond": "C-N", "radicals_formed": "[CH2]CC + [NH]S(=O)(=O)CCO", "bond_dissociation_enthalpy_kcal_per_mol": 89.1}
{"bond": "N-S", "radicals_formed": "CCC[NH] + O=[S](=O)CCO", "bond_dissociation_enthalpy_kcal_per_mol": 75.1}
{"bond": "C-S", "radicals_formed": "CCCN[S](=O)=O + [CH2]CO", "bond_dissociation_enthalpy_kcal_per_mol": 76.3}
{"bond": "C-C", "radicals_formed": "[CH2]S(=O)(=O)NCCC + [CH2]O", "bond_dissociation_enthalpy_kcal_per_mol": 90.9}
{"bond": "C-O", "radicals_formed": "[CH2]CS(=O)(=O)NCCC + hydroxyl radical ([OH])", "bond_dissociation_enthalpy_kcal_per_mol": 95.3}
{"bond": "C-H", "radicals_formed": "[CH2]CCNS(=O)(=O)CCO + hydrogen atom ([H])", "bond_dissociation_enthalpy_kcal_per_mol": 101.5}
{"bond": "C-H", "radicals_formed": "C[CH]CNS(=O)(=O)CCO + hydrogen atom ([H])", "bond_dissociation_enthalpy_kcal_per_mol": 99.5}
{"bond": "C-H", "radicals_formed": "CC[CH]NS(=O)(=O)CCO + hydrogen atom ([H])", "bond_dissociation_enthalpy_kcal_per_mol": 95.4}
{"bond": "N-H", "radicals_formed": "CCC[N]S(=O)(=O)CCO + hydrogen atom ([H])", "bond_dissociation_enthalpy_kcal_per_mol": 99.7}
{"bond": "C-H", "radicals_formed": "CCCNS(=O)(=O)[CH]CO + hydrogen atom ([H])", "bond_dissociation_enthalpy_kcal_per_mol": 101.5}
{"bond": "C-H", "radicals_formed": "CCCNS(=O)(=O)C[CH]O + hydrogen atom ([H])", "bond_dissociation_enthalpy_kcal_per_mol": 94.0}
{"bond": "O-H", "radicals_formed": "CCCNS(=O)(=O)CC[O] + hydrogen atom ([H])", "bond_dissociation_enthalpy_kcal_per_mol": 106.5}